Conformers, computed (gas phase, atoms numbered as in the SMILES, hydrogens last, machine-learned potential, ±0.4 kJ/mol):

O=C(CC1CCC1)C[C@H](O)Cc1ccccc1:

conformer: shape | energy above the lowest (kJ/mol)
- 1: O1-C2-C3-C4 108°; C2-C3-C4-C5 79°; O1-C2-C8-C9 -16°; C2-C8-C9-O10 64°; C8-C9-O10-H30 -59°; hydrogen bond O10-H···O1 2.12 Å | 0.0
- 2: O1-C2-C3-C4 -117°; C2-C3-C4-C5 62°; O1-C2-C8-C9 -24°; C2-C8-C9-O10 64°; C8-C9-O10-H30 -56°; hydrogen bond O10-H···O1 2.05 Å | 3.5
- 3: O1-C2-C3-C4 -113°; C2-C3-C4-C5 168°; O1-C2-C8-C9 -26°; C2-C8-C9-O10 67°; C8-C9-O10-H30 -57°; hydrogen bond O10-H···O1 2.09 Å | 6.4
- 4: O1-C2-C3-C4 10°; C2-C3-C4-C5 172°; O1-C2-C8-C9 12°; C2-C8-C9-O10 -62°; C8-C9-O10-H30 63°; hydrogen bond O10-H···O1 2.06 Å | 7.5
- 5: O1-C2-C3-C4 -9°; C2-C3-C4-C5 -75°; O1-C2-C8-C9 -2°; C2-C8-C9-O10 -165°; C8-C9-O10-H30 -177° | 10.2

CC/C(=C/c1c[nH]cn1)n1nc(F)nc1C(=O)c1nnns1:

- 1: C1-C2-C3-C4 118°; C3-C4-C5-C6 -178°; C2-C3-N10-N11 -56°; N14-C15-C16-O17 150°; C15-C16-C18-N19 -163° | 0.0
- 2: C1-C2-C3-C4 -4°; C3-C4-C5-C6 -177°; C2-C3-N10-N11 -60°; N14-C15-C16-O17 152°; C15-C16-C18-N19 -166° | 2.8
- 3: C1-C2-C3-C4 92°; C3-C4-C5-C6 -178°; C2-C3-N10-N11 53°; N14-C15-C16-O17 -150°; C15-C16-C18-N19 163° | 7.0
- 4: C1-C2-C3-C4 121°; C3-C4-C5-C6 -159°; C2-C3-N10-N11 -56°; N14-C15-C16-O17 140°; C15-C16-C18-N19 -23° | 8.7
- 5: C1-C2-C3-C4 123°; C3-C4-C5-C6 -45°; C2-C3-N10-N11 -46°; N14-C15-C16-O17 -41°; C15-C16-C18-N19 -21° | 10.9

C[C@H](NO)c1cc(OC(=O)C2CCC2)cc2ccccc12:

- 1: C1-C2-N3-O4 161°; C2-N3-O4-H27 116°; C1-C2-C5-C6 93°; C6-C7-O8-C9 -66°; C7-O8-C9-O10 1° | 0.0
- 2: C1-C2-N3-O4 73°; C2-N3-O4-H27 -126°; C1-C2-C5-C6 93°; C6-C7-O8-C9 -130°; C7-O8-C9-O10 2° | 2.7
- 3: C1-C2-N3-O4 53°; C2-N3-O4-H27 128°; C1-C2-C5-C6 17°; C6-C7-O8-C9 62°; C7-O8-C9-O10 -1° | 3.9
- 4: C1-C2-N3-O4 166°; C2-N3-O4-H27 113°; C1-C2-C5-C6 -109°; C6-C7-O8-C9 -64°; C7-O8-C9-O10 -1° | 5.5
- 5: C1-C2-N3-O4 62°; C2-N3-O4-H27 124°; C1-C2-C5-C6 103°; C6-C7-O8-C9 -62°; C7-O8-C9-O10 -1° | 8.1

C#C[C@H]1CCCC[C@H]1Sc1c[nH]c(CCO)c1[Si](C)(C)CF:

- 1: C7-C8-S9-C10 -174°; C8-S9-C10-C11 -103°; N12-C13-C14-C15 40°; C13-C14-C15-O16 -66°; C14-C15-O16-H40 -74°; C2 on C3 axial; S9 on C8 equatorial; hydrogen bond N12-H···O16 2.11 Å | 0.0
- 2: C7-C8-S9-C10 -68°; C8-S9-C10-C11 105°; N12-C13-C14-C15 -37°; C13-C14-C15-O16 65°; C14-C15-O16-H40 72°; C2 on C3 axial; S9 on C8 equatorial; hydrogen bond N12-H···O16 2.10 Å | 0.5
- 3: C7-C8-S9-C10 -58°; C8-S9-C10-C11 108°; N12-C13-C14-C15 -38°; C13-C14-C15-O16 66°; C14-C15-O16-H40 72°; C2 on C3 equatorial; S9 on C8 axial; hydrogen bond N12-H···O16 2.09 Å | 4.5
- 4: C7-C8-S9-C10 -66°; C8-S9-C10-C11 -80°; N12-C13-C14-C15 39°; C13-C14-C15-O16 -66°; C14-C15-O16-H40 -73°; C2 on C3 axial; S9 on C8 equatorial; hydrogen bond N12-H···O16 2.10 Å | 7.9
- 5: C7-C8-S9-C10 64°; C8-S9-C10-C11 -69°; N12-C13-C14-C15 -40°; C13-C14-C15-O16 66°; C14-C15-O16-H40 73°; C2 on C3 axial; S9 on C8 equatorial; hydrogen bond N12-H···O16 2.09 Å | 8.1

C#C[C@H]1CCCC[C@@H]1Sc1c[nH]c(CCO)c1[Si](C)(C)CF:

- 1: C7-C8-S9-C10 165°; C8-S9-C10-C11 93°; N12-C13-C14-C15 -36°; C13-C14-C15-O16 65°; C14-C15-O16-H40 71°; C2 on C3 axial; S9 on C8 axial; hydrogen bond N12-H···O16 2.07 Å | 0.0
- 2: C7-C8-S9-C10 76°; C8-S9-C10-C11 -90°; N12-C13-C14-C15 -37°; C13-C14-C15-O16 66°; C14-C15-O16-H40 72°; C2 on C3 axial; S9 on C8 axial; hydrogen bond N12-H···O16 2.07 Å | 2.9
- 3: C7-C8-S9-C10 75°; C8-S9-C10-C11 -90°; N12-C13-C14-C15 -49°; C13-C14-C15-O16 68°; C14-C15-O16-H40 179°; C2 on C3 axial; S9 on C8 axial; hydrogen bond N12-H···O16 2.11 Å | 3.7
- 4: C7-C8-S9-C10 176°; C8-S9-C10-C11 -65°; N12-C13-C14-C15 -37°; C13-C14-C15-O16 65°; C14-C15-O16-H40 70°; C2 on C3 axial; S9 on C8 axial; hydrogen bond N12-H···O16 2.08 Å | 8.3
- 5: C7-C8-S9-C10 67°; C8-S9-C10-C11 51°; N12-C13-C14-C15 -36°; C13-C14-C15-O16 65°; C14-C15-O16-H40 71°; C2 on C3 axial; S9 on C8 axial; hydrogen bond N12-H···O16 2.07 Å | 14.6

C=CCOC(=N)Cc1ccco1:

- 1: C1-C2-C3-O4 0°; C2-C3-O4-C5 -180°; C3-O4-C5-N6 1°; O4-C5-C7-C8 -172°; C5-C7-C8-C9 -101° | 0.0
- 2: C1-C2-C3-O4 126°; C2-C3-O4-C5 178°; C3-O4-C5-N6 1°; O4-C5-C7-C8 -171°; C5-C7-C8-C9 -102° | 0.2
- 3: C1-C2-C3-O4 1°; C2-C3-O4-C5 -177°; C3-O4-C5-N6 -2°; O4-C5-C7-C8 -78°; C5-C7-C8-C9 -16° | 7.2
- 4: C1-C2-C3-O4 127°; C2-C3-O4-C5 177°; C3-O4-C5-N6 0°; O4-C5-C7-C8 -89°; C5-C7-C8-C9 -10° | 7.7